**Computed isomers (isolated molecules, 298.15 K)**

C12H19N5S (±0.3 kcal/mol)

| isomer | enthalpy above the lowest of these (kcal/mol) |
| --- | --- |
| c1cc(N[C@@]23CCNCC[C@H]2CSCC3)nnn1 | 0.0 |
| c1cc(N[C@@]23CCNCC[C@@H]2CSCC3)nnn1 | 0.8 |

C6H8N4O2S (±0.2 kcal/mol)

| isomer | enthalpy above the lowest of these (kcal/mol) |
| --- | --- |
| Cc1ncc([C@@H](O)/C(S)=N/O)nn1 | 0.0 |
| Cc1ncc([C@@H](O)/C(S)=N\O)nn1 | 3.2 |

C17H22ClNO4 (±1 kcal/mol)

| isomer | enthalpy above the lowest of these (kcal/mol) |
| --- | --- |
| COC(=O)N(O)[C@]1(CC(=O)c2ccccc2Cl)C[C@H](C(C)C)C1 | 0.0 |
| C#C/C(=C/[C@@H]1CCCOCOC1)n1ccc(Cl)c1OCCCO | 54.2 |